Calculated interaction energies (gas phase, molecules kept rigid in the shapes that they have in contact, zero with the same shapes far apart, ±0.004 eV)

dimethylamine, CNC and carbon disulfide, S=C=S, N···S

distance (Å),interaction energy (eV)
2.74,-0.049
2.94,-0.111
3.14,-0.125
3.34,-0.118
3.54,-0.103
3.84,-0.078
4.14,-0.057
4.64,-0.034
5.14,-0.020
6.14,-0.007
7.14,-0.003
9.14,-0.001

O=C1C[C@@H]1F and chlorobenzene, Clc1ccccc1, C···C

distance (Å),interaction energy (eV)
2.87,-0.109
3.07,-0.205
3.27,-0.226
3.47,-0.214
3.67,-0.188
3.97,-0.147
4.27,-0.112
4.77,-0.071
5.27,-0.046
6.27,-0.021
7.27,-0.012
9.27,-0.004